Computed weakest bonds of unstable molecules (isolated molecules, 298.15 K, from a machine-learned potential, ±0.5 kcal/mol):

molecule: weakest bond, bond dissociation enthalpy (kcal/mol)
- COOC1CCCC1C1CC1: O-O, 37.9
- C#CC=COOC: O-O, 9.6